# Geometry, computed (gas phase, Å, at the energy minimum)

## N[C@@]1(CO)CCS[C@H]1/N=C\c1ccccc1NO, C12H17N3O2S

Rotational constants (GHz): 0.618, 0.309, 0.255

35
N[C@@]1(CO)CCS[C@H]1/N=C\c1ccccc1NO
N -2.0087 -1.1122 -0.0062
C -0.9279 -1.4527 0.9228
C -1.1631 -0.6648 2.2115
O -1.0651 0.7297 2.0591
C -0.8111 -2.9506 1.2170
C 0.5333 -3.2032 1.8832
S 1.6938 -1.9988 1.1490
C 0.4135 -1.0448 0.2874
N 0.3974 -1.3978 -1.1253
C 0.7012 -0.4946 -1.9751
C 1.0946 0.9162 -1.6968
C 2.4261 1.2869 -1.8729
C 2.8516 2.5810 -1.6033
C 1.9255 3.5188 -1.1616
C 0.5893 3.1764 -1.0054
C 0.1618 1.8781 -1.2788
N -1.2012 1.5291 -1.2292
O -1.9073 2.3134 -0.2667
H -2.9043 -1.3156 0.4221
H -1.9299 -1.6929 -0.8335
H -2.1453 -0.9568 2.6073
H -0.4118 -0.9391 2.9503
H -1.6705 1.0327 1.3726
H -0.8533 -3.4811 0.2653
H -1.6397 -3.2945 1.8404
H 0.9007 -4.2091 1.6987
H 0.4913 -3.0402 2.9587
H 0.6127 0.0117 0.4671
H 0.6963 -0.8017 -3.0197
H 3.1356 0.5390 -2.2028
H 3.8904 2.8490 -1.7276
H 2.2417 4.5278 -0.9375
H -0.1280 3.9030 -0.6579
H -1.3643 0.5656 -0.9338
H -2.6250 2.6923 -0.7786

## CS/C=C\C(=O)OCC=O, C6H8O3S

Rotational constants (GHz): 3.208, 0.471, 0.425

18
CS/C=C\C(=O)OCC=O
C 3.4765 -1.2116 -1.4993
S 2.2083 -0.1936 -0.7125
C 0.8361 -1.1810 -1.0671
C -0.4408 -0.9384 -0.7163
C -0.8083 0.2509 0.0402
O -0.0409 1.1106 0.4132
O -2.1366 0.2995 0.2943
C -2.5454 1.4705 0.9960
C -2.0439 1.4839 2.4233
O -2.2567 2.4074 3.1643
H 4.4175 -0.6842 -1.3655
H 3.2830 -1.3217 -2.5630
H 3.5452 -2.1856 -1.0224
H 1.0548 -2.0790 -1.6318
H -1.2220 -1.6278 -0.9958
H -3.6322 1.4460 1.0016
H -2.1990 2.3704 0.4915
H -1.4954 0.5836 2.7492

## COC/C=C/C=C=O, C6H8O2

Rotational constants (GHz): 6.288, 0.714, 0.676

16
COC/C=C/C=C=O
C 2.3226 0.3924 0.6942
O 1.4348 1.1651 1.4716
C 0.1395 0.5941 1.5371
C -0.5879 0.6503 0.2322
C -1.0068 -0.4416 -0.4183
C -1.7218 -0.4128 -1.6849
C -2.1110 -1.5141 -2.3011
O -2.4520 -2.4823 -2.8423
H 3.2870 0.8903 0.7255
H 2.4249 -0.6172 1.1059
H 1.9900 0.3129 -0.3431
H 0.2018 -0.4458 1.8816
H -0.3871 1.1732 2.2947
H -0.7597 1.6347 -0.1897
H -0.8139 -1.4171 0.0149
H -1.9603 0.5181 -2.1783

## CO[C@H]1CC[C@@H](C#N)CC1, C8H13NO

Rotational constants (GHz): 2.485, 0.813, 0.794

23
CO[C@H]1CC[C@@H](C#N)CC1
C -2.8441 -0.3409 -1.3330
O -2.1770 0.1927 -0.2118
C -0.7767 0.2924 -0.3815
C -0.2648 1.2199 0.7049
C 1.2474 1.3898 0.6224
C 1.9716 0.0385 0.6850
C 1.8127 -0.5666 2.0135
N 1.6656 -1.0447 3.0565
C 1.4316 -0.9058 -0.3973
C -0.0826 -1.0630 -0.2997
H -3.9084 -0.2865 -1.1244
H -2.5759 -1.3839 -1.5168
H -2.6249 0.2427 -2.2329
H -0.5672 0.7404 -1.3657
H -0.5434 0.7983 1.6736
H -0.7611 2.1856 0.6168
H 1.6015 2.0423 1.4196
H 1.5172 1.8597 -0.3265
H 3.0411 0.1909 0.5336
H 1.6974 -0.4772 -1.3667
H 1.9221 -1.8757 -0.3262
H -0.4293 -1.7219 -1.0954
H -0.3528 -1.5272 0.6519